## Calculated reaction enthalpies from bond strengths (gas phase, 298.15 K, bond dissociation enthalpies in kJ/mol, ±1.9 kJ/mol)

C=COCC=CCl + hydrogen bromide (Br) -> C=CBr + OCC=CCl: ΔH 13 kJ/mol
  broken: C-O in C=COCC=CCl 423, Br-H in hydrogen bromide (Br) 365
  formed: C-Br in C=CBr 334, O-H in OCC=CCl 441